Bond dissociation enthalpies (calculated, gas phase, 298.15 K, ±2 kJ/mol)

C=CC=CCCN:

bond,radicals formed,bond dissociation enthalpy (kJ/mol)
C-C,[CH]=C + [CH]=CCCN,486.2
C-H,[CH]=CC=CCCN + [H],467.9
C-H,C=CC=[C]CCN + [H],454.9
C-H,C=C[C]=CCCN + [H],431.0
C-C,[CH]=CC=C + [CH2]CN,429.4
C-H,C=[C]C=CCCN + [H],425.4
N-H,C=CC=CCC[NH] + [H],419.1
C-H,C=CC=CC[CH]N + [H],388.5
C-N,[CH2]CC=CC=C + [NH2],361.6
C-H,C=CC=C[CH]CN + [H],341.4
C-C,[CH2]C=CC=C + [CH2]N,263.5

CS(=O)(=O)C(F)Cl:

bond,radicals formed,bond dissociation enthalpy (kJ/mol)
C-F,CS(=O)(=O)[CH]Cl + [F],444.6
C-H,[CH2]S(=O)(=O)C(F)Cl + [H],440.3
C-H,CS(=O)(=O)[C](F)Cl + [H],413.0
C-Cl,CS(=O)(=O)[CH]F + [Cl],344.5
C-S,[CH3] + O=[S](=O)C(F)Cl,309.8
C-S,C[S](=O)=O + F[CH]Cl,263.9

NC(=O)c1cscc1S:

bond,radicals formed,bond dissociation enthalpy (kJ/mol)
C-H,NC(=O)c1cs[c]c1S + [H],496.9
C-H,NC(=O)c1[c]scc1S + [H],487.3
N-H,[NH]C(=O)c1cscc1S + [H],463.3
C-C,N[C]=O + Sc1[c]csc1,439.9
C-N,[NH2] + O=[C]c1cscc1S,411.9
C-S,NC(=O)c1[c]csc1 + [SH],375.2
S-H,NC(=O)c1cscc1[S] + [H],324.6

O=C(O)C1=CC(CO)C1:

bond,radicals formed,bond dissociation enthalpy (kJ/mol)
C-H,O=C(O)C1=[C]C(CO)C1 + [H],468.5
O-H,[O]C(=O)C1=CC(CO)C1 + [H],460.3
C-O,O=[C]C1=CC(CO)C1 + [OH],454.3
C-C,O=[C]O + OCC1C=[C]C1,440.8
O-H,[O]CC1C=C(C(=O)O)C1 + [H],440.4
C-H,O=C(O)C1=CC([CH]O)C1 + [H],393.4
C-O,[CH2]C1C=C(C(=O)O)C1 + [OH],391.8
C-H,O=C(O)C1=CC(CO)[CH]1 + [H],389.6
C-H,O=C(O)C1=C[C](CO)C1 + [H],362.5
C-C,O=C(O)C1=C[CH]C1 + [CH2]O,313.3

CSc1ccnc(S)c1:

bond,radicals formed,bond dissociation enthalpy (kJ/mol)
C-H,CSc1[c]cnc(S)c1 + [H],476.8
C-H,CSc1[c]c(S)ncc1 + [H],472.9
C-H,CSc1c[c]nc(S)c1 + [H],451.3
C-H,[CH2]Sc1ccnc(S)c1 + [H],397.5
C-S,C[S] + Sc1c[c]ccn1,365.0
S-H,CSc1ccnc([S])c1 + [H],361.5
C-S,CSc1c[c]ncc1 + [SH],355.4
C-S,[CH3] + [S]c1ccnc(S)c1,300.9

BrCN=CCC1CC1:

bond,radicals formed,bond dissociation enthalpy (kJ/mol)
C-H,BrCN=CCC1[CH]C1 + [H],455.2
C-H,BrCN=CC[C]1CC1 + [H],447.0
C-H,BrCN=[C]CC1CC1 + [H],409.5
C-C,[CH]=NCBr + [CH2]C1CC1,373.2
C-C,[CH2]C=NCBr + [CH]1CC1,364.1
C-H,Br[CH]N=CCC1CC1 + [H],364.0
C-H,BrCN=C[CH]C1CC1 + [H],350.5
C-N,[CH2]Br + [N]=CCC1CC1,308.2
C-Br,[Br] + [CH2]N=CCC1CC1,243.8